**Isomers (calculated, isolated molecules, 298.15 K)**

C7H8ClNO2 (±0.5 kcal/mol):

isomer	relative enthalpy (kcal/mol)
OCc1cc(Cl)nc(CO)c1	0.0
CCc1noc(Cl)c1C(C)=O	24.9
CC#C/C=N\OC(=O)CCCl	63.1
N#CCC(=O)CCC(=O)CCl	2.0

C17H26N2O4S (±1 kcal/mol):

isomer	relative enthalpy (kcal/mol)
COC(=O)c1ccccc1C[C@@H]1CC[C@H](N(C)C)N[C@H]1S(C)(=O)=O	12.7
O=S(=O)(N[C@@H]1CCC[C@@H]2COCC[C@H]2C1)[C@H]1CCCc2ncoc21	16.8
CC(C)(C)[C@@]1(OC(=O)c2ccccc2S(N)(=O)=O)CCCCCN1	0.0

C8H15NO2 (±0.2 kcal/mol):

isomer	relative enthalpy (kcal/mol)
CC[C@@H]1CCC[C@@H](C(=O)O)N1	2.2
CC[C@@H]1CCC[C@H](C(=O)O)N1	0.0

C9H16O3S (±0.2 kcal/mol):

isomer	relative enthalpy (kcal/mol)
CCO[C@@H]1C[C@]2(OC)[C@@H](S)CO[C@@H]12	27.4
CCO[C@@H]1C[C@@]2(OC)[C@@H]1OC[C@@H]2S	0.2
CCO[C@@H]1C[C@@]2(OC)[C@@H](S)CO[C@@H]12	0.0
CCO[C@@H]1C[C@@]2(OC)[C@H](S)CO[C@H]12	32.0